Conformers of C#CCOC(=O)/C=C/CC#N, calculated (isolated molecules, atoms numbered as in the SMILES, hydrogens last, machine-learned potential, ±0.1 kcal/mol):

conformer: shape, energy above the lowest (kcal/mol)
1: C2-C3-O4-C5 180°; C3-O4-C5-O6 0°; O4-C5-C7-C8 -180°; C7-C8-C9-C10 0°, 0.00
2: C2-C3-O4-C5 -81°; C3-O4-C5-O6 -2°; O4-C5-C7-C8 -180°; C7-C8-C9-C10 0°, 0.08
3: C2-C3-O4-C5 -180°; C3-O4-C5-O6 0°; O4-C5-C7-C8 0°; C7-C8-C9-C10 0°, 0.65
4: C2-C3-O4-C5 180°; C3-O4-C5-O6 0°; O4-C5-C7-C8 177°; C7-C8-C9-C10 122°, 1.18